Effects of one substituent (computed, isolated molecules, 298.15 K, machine-learned potential, ±0.02 eV)

Bond dissociation enthalpy

| substituent | molecule | product | bond dissociation enthalpy (eV) |
| --- | --- | --- | --- |
| 4-pyridyl | C=CCc1ccc(-c2ccncc2)[nH]1 | C=CCc1c[c]c(-c2ccncc2)[nH]1 + [H] | 5.155 |
| cyclopropyl | C=CCc1ccc(C2CC2)[nH]1 | C=CCc1c[c]c(C2CC2)[nH]1 + [H] | 5.167 |
| propynyl | C=CCc1ccc(C#CC)[nH]1 | C=CCc1c[c]c(C#CC)[nH]1 + [H] | 5.193 |
| hydroxy | C=CCc1ccc(O)[nH]1 | C=CCc1c[c]c(O)[nH]1 + [H] | 5.205 |
| fluoro | C=CCc1ccc(F)[nH]1 | C=CCc1c[c]c(F)[nH]1 + [H] | 5.250 |

Deprotonation enthalpy

| substituent | molecule | product | deprotonation enthalpy (eV) |
| --- | --- | --- | --- |
| methylsulfonyl | CS(=O)(=O)CCCS(C)(=O)=O | CS(=O)(=O)[CH-]CCS(C)(=O)=O | 15.361 |
| acetyl | CC(=O)CCCS(C)(=O)=O | CC(=O)CC[CH-]S(C)(=O)=O | 15.840 |
| methoxy | COCCCS(C)(=O)=O | COCC[CH-]S(C)(=O)=O | 15.887 |
| cyclopropyl | CS(=O)(=O)CCCC1CC1 | CS(=O)(=O)[CH-]CCC1CC1 | 15.958 |
| isopropyl | CC(C)CCCS(C)(=O)=O | CC(C)CC[CH-]S(C)(=O)=O | 15.961 |

Exchange of chlorine for hydroxyl with O

| substituent | molecule | product | reaction enthalpy (eV) |
| --- | --- | --- | --- |
| trifluoromethoxy | O=[N+]([O-])CCC(Cl)OC(F)(F)F | O=[N+]([O-])CCC(O)OC(F)(F)F + Cl | -0.117 |
| 2-thienyl | O=[N+]([O-])CCC(Cl)c1cccs1 | O=[N+]([O-])CCC(O)c1cccs1 + Cl | 0.132 |
| vinyl | C=CC(Cl)CC[N+](=O)[O-] | C=CC(O)CC[N+](=O)[O-] + Cl | 0.171 |
| methyl | CC(Cl)CC[N+](=O)[O-] | CC(O)CC[N+](=O)[O-] + Cl | 0.201 |
| H | O=[N+]([O-])CCCCl | O=[N+]([O-])CCCO + Cl | 0.234 |